Conformers (computed, isolated molecules, atoms numbered as in the SMILES, hydrogens last, ±0.4 kJ/mol)

OC[C@@H]1CCC[C@@]2(OCC(F)F)CCOCC[C@H]12

conformer: shape | relative energy (kJ/mol)
1: H19-O1-C2-C3 48°; O1-C2-C3-C4 62°; C6-C7-O8-C9 50°; C7-O8-C9-C10 164°; O8-C9-C10-F11 171°; C2 on C3 axial; O8 on C7 axial; C13 on C7 equatorial; C17 on C18 equatorial; hydrogen bond O1-H···O8 1.81 Å | 0.00
2: H19-O1-C2-C3 52°; O1-C2-C3-C4 53°; C6-C7-O8-C9 57°; C7-O8-C9-C10 163°; O8-C9-C10-F11 -70°; C2 on C3 axial; O8 on C7 axial; C13 on C7 equatorial; C17 on C18 equatorial; hydrogen bond O1-H···O8 1.79 Å | 0.12
3: H19-O1-C2-C3 175°; O1-C2-C3-C4 -65°; C6-C7-O8-C9 53°; C7-O8-C9-C10 165°; O8-C9-C10-F11 -175°; C2 on C3 axial; O8 on C7 axial; C13 on C7 equatorial; C17 on C18 equatorial | 3.26
4: H19-O1-C2-C3 63°; O1-C2-C3-C4 50°; C6-C7-O8-C9 57°; C7-O8-C9-C10 157°; O8-C9-C10-F11 55°; C2 on C3 axial; O8 on C7 axial; C13 on C7 equatorial; C17 on C18 equatorial; hydrogen bond O1-H···O8 1.93 Å | 5.38
5: H19-O1-C2-C3 -67°; O1-C2-C3-C4 -69°; C6-C7-O8-C9 59°; C7-O8-C9-C10 170°; O8-C9-C10-F11 58°; C2 on C3 axial; O8 on C7 axial; C13 on C7 equatorial; C17 on C18 equatorial | 8.09

OC[C@@H]1CCC[C@@H]2[C@@H]1CC[C@H]1CCO[C@@H]12

1: H16-O1-C2-C3 62°; O1-C2-C3-C4 -57° | 0.00
2: H16-O1-C2-C3 -175°; O1-C2-C3-C4 66° | 0.18
3: H16-O1-C2-C3 180°; O1-C2-C3-C4 -56° | 0.93
4: H16-O1-C2-C3 180°; O1-C2-C3-C4 -161° | 1.51
5: H16-O1-C2-C3 64°; O1-C2-C3-C4 -163° | 2.08

OC[C@@H]1CCC[C@@H]2[C@@H]1CC[C@H]1CCO[C@H]12

1: H16-O1-C2-C3 -62°; O1-C2-C3-C4 -55°; C2 on C3 axial; C15 on C7 equatorial; C9 on C8 equatorial; C6 on C7 equatorial; C3 on C8 equatorial; C12 on C11 axial; O14 on C15 equatorial | 0.00
2: H16-O1-C2-C3 60°; O1-C2-C3-C4 -157°; C2 on C3 axial; C15 on C7 equatorial; C9 on C8 equatorial; C6 on C7 equatorial; C3 on C8 equatorial; C12 on C11 axial; O14 on C15 equatorial | 1.75
3: H16-O1-C2-C3 -180°; O1-C2-C3-C4 -151°; C2 on C3 axial; C15 on C7 equatorial; C9 on C8 equatorial; C6 on C7 equatorial; C3 on C8 equatorial; C12 on C11 axial; O14 on C15 equatorial | 1.82
4: H16-O1-C2-C3 180°; O1-C2-C3-C4 -176° | 23.76
5: H16-O1-C2-C3 -66°; O1-C2-C3-C4 -173° | 25.59

OC[C@@H]1CCC[C@@H]2CC[C@H]21

1: H11-O1-C2-C3 -55°; O1-C2-C3-C4 -177°; C2 on C3 equatorial; C8 on C7 equatorial; C9 on C10 equatorial | 0.00
2: H11-O1-C2-C3 -179°; O1-C2-C3-C4 -63°; C2 on C3 equatorial; C8 on C7 equatorial; C9 on C10 equatorial | 1.98
3: H11-O1-C2-C3 64°; O1-C2-C3-C4 -66°; C2 on C3 equatorial; C8 on C7 equatorial; C9 on C10 equatorial | 2.23
4: H11-O1-C2-C3 -71°; O1-C2-C3-C4 63°; C2 on C3 equatorial; C8 on C7 equatorial; C9 on C10 equatorial | 3.83
5: H11-O1-C2-C3 -54°; O1-C2-C3-C4 180° | 18.31

OC[C@@H]1CCC[C@H]2CC[C@@H]21

1: H11-O1-C2-C3 -61°; O1-C2-C3-C4 -63°; C2 on C3 axial; C8 on C7 equatorial; C9 on C10 equatorial | 0.00
2: H11-O1-C2-C3 57°; O1-C2-C3-C4 -174°; C2 on C3 axial; C8 on C7 equatorial; C9 on C10 equatorial | 0.21
3: H11-O1-C2-C3 -177°; O1-C2-C3-C4 58°; C2 on C3 axial; C8 on C7 equatorial; C9 on C10 equatorial | 5.24
4: H11-O1-C2-C3 -57°; O1-C2-C3-C4 -169° | 8.49
5: H11-O1-C2-C3 78°; O1-C2-C3-C4 56°; C2 on C3 axial; C8 on C7 equatorial; C9 on C10 equatorial | 9.13

OC[C@@H]1CCC[C@H]2CC[C@H]21

1: H11-O1-C2-C3 179°; O1-C2-C3-C4 -64° | 0.00
2: H11-O1-C2-C3 67°; O1-C2-C3-C4 -65° | 0.31
3: H11-O1-C2-C3 -59°; O1-C2-C3-C4 -176° | 0.85
4: H11-O1-C2-C3 178°; O1-C2-C3-C4 59° | 1.90
5: H11-O1-C2-C3 -177°; O1-C2-C3-C4 -177° | 2.16